**Isomers (computed, isolated molecules, 298.15 K)**

**C6H13NOS (±0.018 eV)**

isomer: relative enthalpy (eV)
CSC(C)(C)CC(N)=O: 0.000
CC(=O)NC(C)(C)CS: 0.005
C=C[C@H](N(C)C)[S@](C)=O: 2.694

**C5H10ClNO (±0.016 eV)**

NC/C=C/[C@H](O)CCl: 0.000
CN(/C=C/CCl)CO: 0.145
CN(/C=C\O)CCCl: 0.250
CN(C)C/C(O)=C/Cl: 0.250
CO/C=C/N(C)CCl: 0.677
COCN(C)/C=C/Cl: 0.699

**C11H14O3S (±0.011 eV)**

COc1ccc(C/C(O)=C/[S@](C)=O)cc1: 0.000
COc1ccc(C/C(O)=C\[S@](C)=O)cc1: 0.322

**C8H13N3O3S (±0.011 eV)**

NC(=O)CN1CO[C@H]2C[C@@](S)(C=O)N[C@H]21: 0.000
NC(=O)CN1CO[C@H]2C[C@](S)(C=O)N[C@H]21: 0.118
NC(=O)CN1CO[C@H]2C[C@@](S)(C=O)N[C@@H]21: 0.895
NC(=O)CN1CO[C@H]2C[C@](S)(C=O)N[C@@H]21: 0.902

**C12H15NO2 (±0.03 eV)**

C=C[C@H](CO)O/C=C\c1ccc(N)cc1: 0.000
CC(C)(C)/C=C/c1ccc([N+](=O)[O-])cc1: 1.350

**C7H9NO (±0.008 eV)**

N#C[C@H](O)/C=C/C1CC1: 0.000
N#C[C@H](O)/C=C\C1CC1: 0.069

**C10H10N2O (±0.01 eV)**

C=CCC(=O)/N=C/c1ccncc1: 0.000
C=CCC(=O)/N=C\c1ccncc1: 0.129

**C6H7F3OS (±0.02 eV)**

C=CCCC(=S)OC(F)(F)F: 0.000
C=CCC(=S)OCC(F)(F)F: 0.041
C=CCC(=S)COC(F)(F)F: 0.242
C=CCS/C=C\OC(F)(F)F: 0.360
CS[C@H]1C=C(OC(F)(F)F)C1: 0.520
CC#CCSCOC(F)(F)F: 0.782
C[S@](=O)C1=C[C@H](C(F)(F)F)C1: 1.128
C[S@](=O)[C@@H]1C=C(C(F)(F)F)C1: 1.169